# Computed geometry (isolated molecules, Å, at the energy minimum)

26
C9H15NO
O 0.82 3.57 -1.67
H -1.65 4.31 -1.96
C 1.05 -0.02 0.44
C -0.27 -0.36 1.01
H 0.41 -4.80 1.33
C 1.64 1.35 0.69
C -1.51 3.26 -2.16
H -0.91 0.98 -1.18
C 1.13 1.01 -0.67
C -0.81 -1.58 1.07
H 1.76 -0.83 0.34
H 0.69 -3.47 2.46
C 0.00 -3.87 1.71
H -0.94 -4.08 2.20
H -0.86 -3.29 -0.17
C -0.20 -2.86 0.58
H -1.78 -1.68 1.55
H 1.04 2.04 1.27
H 1.87 0.85 -1.45
N -0.10 1.58 -1.11
C -0.16 2.84 -1.63
H 0.75 -2.66 0.08
H -2.32 2.68 -1.73
H -0.83 0.47 1.42
H 2.70 1.44 0.82
H -1.51 3.12 -3.24
SMILES: CC/C=C\[C@@H]1C[C@@H]1NC(C)=O

26
C9H15NO
H 1.28 1.70 2.16
C -1.30 0.55 0.69
C -2.18 0.26 -0.47
H -1.30 -0.18 1.49
C -0.50 -2.18 -2.53
H -0.15 -0.10 -2.93
C -1.21 1.99 1.15
C -0.02 1.31 0.55
H -1.71 2.73 0.55
H -1.21 -2.33 -3.34
N 1.05 1.02 1.46
C -1.83 -0.26 -1.65
H -2.63 -0.39 -2.38
O 1.72 -0.88 0.42
C 2.98 -0.17 2.32
H 2.92 0.57 3.11
H 0.25 -0.59 -1.29
C 1.87 -0.06 1.31
H 0.48 -2.49 -2.87
H -0.79 -2.82 -1.69
H 0.28 1.60 -0.45
H 2.95 -1.17 2.76
C -0.47 -0.71 -2.09
H -1.19 2.18 2.21
H -3.23 0.49 -0.32
H 3.93 -0.07 1.80
SMILES: CC/C=C\[C@@H]1C[C@H]1NC(C)=O

44
C13H21N3O6S
H -1.67 1.96 2.58
C 0.52 0.11 0.89
H 0.34 -2.93 -2.18
C -0.97 -0.04 0.64
H 2.81 0.61 2.22
C -0.80 1.22 -1.84
O -1.19 -0.88 -2.97
H 1.19 -3.13 -3.72
H 1.37 -1.64 -2.79
H 3.39 0.27 -0.08
S -1.78 1.18 -0.39
H -1.20 -0.98 0.14
C -1.57 -2.88 -4.16
H -1.93 -3.36 -3.25
C 2.38 1.35 1.54
C 0.86 1.35 1.69
N 0.82 1.89 -3.16
H -0.75 0.01 5.17
H -2.41 -2.41 -4.66
O -3.04 0.62 -0.76
H -2.72 0.00 1.93
C 2.53 0.91 0.08
H -1.37 -0.94 2.53
C -0.58 0.28 -2.80
O -1.70 2.48 0.21
H 0.33 2.23 3.60
O 1.33 0.19 -0.27
H 0.80 -0.77 1.47
C -0.52 -1.84 -3.82
O 0.76 0.23 3.77
C 0.67 -2.42 -3.08
H 0.85 -0.65 5.58
H -1.14 -3.64 -4.81
N -1.25 1.10 2.91
O 0.06 2.23 -2.04
N 0.44 0.76 -3.59
C -1.64 -0.01 2.04
C 0.19 1.29 3.05
H 2.84 2.31 1.73
H 0.45 2.22 1.17
C 0.32 0.17 5.11
H 0.57 1.10 5.63
H -0.19 -1.32 -4.72
H 2.60 1.77 -0.59
SMILES: CO[C@@H]1NC[C@@H](S(=O)(=O)c2onnc2OC(C)C)[C@H]2OCC[C@@H]21

44
C13H21N3O6S
C 1.10 -1.14 1.72
H -4.88 2.88 -1.73
O -0.65 0.30 3.79
H 1.73 -1.21 -1.01
C 2.04 -3.09 0.80
C -3.02 1.84 -1.54
H 1.06 2.04 0.35
C 2.37 -1.61 1.01
H -1.84 3.57 -2.03
C -2.45 0.54 0.35
N -3.53 -1.18 1.07
H 3.17 0.91 0.35
C -1.90 0.21 1.55
O -2.56 -0.87 2.02
H 2.54 -3.49 -0.08
H 0.34 0.61 -0.37
C 3.94 -0.91 -2.20
O 0.06 -1.76 0.99
H -3.35 0.92 -2.01
H 4.94 -1.24 -2.49
H 2.34 -3.67 1.66
C 1.12 0.96 0.30
H -2.85 2.97 -3.35
H 1.65 0.81 2.38
H 1.10 -1.49 2.76
H 3.20 -1.43 -2.81
C 2.53 -0.88 -0.33
C 0.92 0.37 1.70
H 3.85 0.17 -2.36
C -4.19 2.59 -0.94
H 0.03 -3.80 1.33
H 3.27 -1.45 1.60
C -2.22 2.67 -2.52
O -2.07 1.49 -0.49
O -0.68 2.31 2.31
N -3.45 -0.36 0.11
H -1.37 2.11 -2.91
H -3.84 3.49 -0.44
O 3.78 -1.24 -0.83
S -0.59 0.90 2.49
H -4.73 1.98 -0.23
N 2.42 0.56 -0.24
H 0.17 -3.29 -0.36
C 0.50 -3.09 0.65
SMILES: CO[C@@H]1NC[C@@H](S(=O)(=O)c2onnc2OC(C)C)[C@H]2OCC[C@H]21